# Conformers of COC/C=N/O (calculated, gas phase, atoms numbered as in the SMILES, hydrogens last, machine-learned potential, ±0.004 eV)

| conformer | shape | ΔE (eV) |
| --- | --- | --- |
| 1 | C1-O2-C3-C4 72°; O2-C3-C4-N5 -121°; C4-N5-O6-H13 -180° | 0.000 |
| 2 | C1-O2-C3-C4 179°; O2-C3-C4-N5 126°; C4-N5-O6-H13 179° | 0.018 |
| 3 | C1-O2-C3-C4 -78°; O2-C3-C4-N5 -122°; C4-N5-O6-H13 -179° | 0.072 |
| 4 | C1-O2-C3-C4 -76°; O2-C3-C4-N5 0°; C4-N5-O6-H13 179° | 0.099 |
| 5 | C1-O2-C3-C4 180°; O2-C3-C4-N5 0°; C4-N5-O6-H13 -180° | 0.136 |

13
COC/C=N/O conformer 1, 0.000 eV
C -1.534 -0.943 0.639
O -1.503 -0.321 -0.630
C -0.590 0.755 -0.674
C 0.828 0.278 -0.660
N 1.595 0.659 0.282
O 2.877 0.117 0.129
H -0.565 -1.372 0.904
H -1.823 -0.229 1.415
H -2.274 -1.735 0.583
H -0.794 1.279 -1.607
H -0.744 1.442 0.162
H 1.181 -0.397 -1.435
H 3.344 0.468 0.890

13
COC/C=N/O conformer 2, 0.018 eV
C 2.007 1.178 0.435
O 1.216 0.164 -0.140
C -0.158 0.416 0.054
C -0.925 -0.685 -0.589
N -1.780 -1.318 0.108
O -2.426 -2.290 -0.663
H 1.774 2.155 0.000
H 1.855 1.230 1.516
H 3.045 0.934 0.229
H -0.427 1.377 -0.405
H -0.408 0.461 1.118
H -0.751 -0.928 -1.633
H -3.023 -2.694 -0.030

13
COC/C=N/O conformer 3, 0.072 eV
C 0.271 0.765 1.954
O -0.791 0.804 1.027
C -0.857 -0.353 0.219
C 0.156 -0.338 -0.881
N -0.257 -0.423 -2.082
O 0.817 -0.408 -2.979
H 1.247 0.769 1.463
H 0.188 1.655 2.570
H 0.201 -0.122 2.591
H -0.721 -1.247 0.839
H -1.850 -0.382 -0.223
H 1.218 -0.255 -0.668
H 0.378 -0.465 -3.831

13
COC/C=N/O conformer 4, 0.099 eV
C -1.042 1.334 0.770
O -0.520 1.279 -0.544
C -0.532 -0.009 -1.084
C 0.524 -0.941 -0.566
N 1.369 -0.572 0.308
O 2.253 -1.622 0.605
H -2.066 0.949 0.794
H -0.425 0.768 1.467
H -1.047 2.380 1.060
H -0.390 0.098 -2.160
H -1.511 -0.487 -0.936
H 0.553 -1.953 -0.968
H 2.835 -1.223 1.255